Conformers (calculated, isolated molecules, atoms numbered as in the SMILES, hydrogens last, ±0.004 eV)

**C=C[C@@H](O)O/C=C\N**

conformer	shape	relative energy (eV)
1	C1-C2-C3-O4 16°; C2-C3-O4-H13 56°; C2-C3-O5-C6 169°; C3-O5-C6-C7 -158°; C6-C7-N8-H16 -18°	0.000
2	C1-C2-C3-O4 -122°; C2-C3-O4-H13 54°; C2-C3-O5-C6 172°; C3-O5-C6-C7 -152°; C6-C7-N8-H16 147°	0.004
3	C1-C2-C3-O4 107°; C2-C3-O4-H13 56°; C2-C3-O5-C6 171°; C3-O5-C6-C7 -157°; C6-C7-N8-H16 19°	0.030
4	C1-C2-C3-O4 124°; C2-C3-O4-H13 177°; C2-C3-O5-C6 174°; C3-O5-C6-C7 123°; C6-C7-N8-H16 -18°	0.049

**C[C@@H]1CCC[C@@H](S(C)(=O)=O)[C@H]2[C@H]1C[C@H]2O[C@@H]1CC[C@@H]2OCC[C@H]21**

conformer	shape	relative energy (eV)
1	C5-C6-S7-C8 -173°; C13-C14-O15-C16 -95°; C14-O15-C16-C17 -175°	0.000
2	C5-C6-S7-C8 -70°; C13-C14-O15-C16 -166°; C14-O15-C16-C17 -171°	0.002
3	C5-C6-S7-C8 -173°; C13-C14-O15-C16 -79°; C14-O15-C16-C17 -75°	0.003

**C[C@@H]1CCC[C@H](S(C)(=O)=O)[C@@H]2[C@@H]1C[C@@H]2O[C@@H]1CC[C@@H]2OCC[C@@H]21**

conformer	shape	relative energy (eV)
1	C5-C6-S7-C8 72°; C13-C14-O15-C16 80°; C14-O15-C16-C17 -160°	0.000
2	C5-C6-S7-C8 70°; C13-C14-O15-C16 165°; C14-O15-C16-C17 -86°	0.028
3	C5-C6-S7-C8 -56°; C13-C14-O15-C16 163°; C14-O15-C16-C17 -88°	0.052
4	C5-C6-S7-C8 67°; C13-C14-O15-C16 164°; C14-O15-C16-C17 -94°	0.074
5	C5-C6-S7-C8 169°; C13-C14-O15-C16 61°; C14-O15-C16-C17 179°	0.075

**C[C@@H]1CCC[C@H](S(C)(=O)=O)[C@@H]2[C@@H]1C[C@@H]2O[C@H]1CC[C@H]2OCC[C@@H]12**

conformer	shape	relative energy (eV)
1	C5-C6-S7-C8 68°; C13-C14-O15-C16 162°; C14-O15-C16-C17 171°	0.000
2	C5-C6-S7-C8 70°; C13-C14-O15-C16 85°; C14-O15-C16-C17 70°	0.022
3	C5-C6-S7-C8 71°; C13-C14-O15-C16 84°; C14-O15-C16-C17 150°	0.031
4	C5-C6-S7-C8 65°; C13-C14-O15-C16 122°; C14-O15-C16-C17 160°	0.056

**N#Cc1ccc(/C=C/OC(=O)Nc2ccccc2/C=N/O)cn1**

conformer	shape	relative energy (eV)
1	C5-C6-C7-C8 -10°; C7-C8-O9-C10 179°; C8-O9-C10-O11 0°; O9-C10-N12-C13 -180°; C10-N12-C13-C14 0°; hydrogen bond N12-H···N20 1.88 Å	0.000
2	C5-C6-C7-C8 178°; C7-C8-O9-C10 180°; C8-O9-C10-O11 0°; O9-C10-N12-C13 -180°; C10-N12-C13-C14 -2°; hydrogen bond N12-H···N20 1.88 Å	0.020
3	C5-C6-C7-C8 -153°; C7-C8-O9-C10 11°; C8-O9-C10-O11 2°; O9-C10-N12-C13 -180°; C10-N12-C13-C14 2°; hydrogen bond N12-H···N20 1.88 Å	0.165
4	C5-C6-C7-C8 4°; C7-C8-O9-C10 -175°; C8-O9-C10-O11 2°; O9-C10-N12-C13 -1°; C10-N12-C13-C14 27°; hydrogen bond N12-H···N20 1.89 Å	0.171

**N#Cc1ccc(/C=C\OC(=O)Nc2ccccc2/C=N/O)cn1**

conformer	shape	relative energy (eV)
1	C5-C6-C7-C8 146°; C7-C8-O9-C10 155°; C8-O9-C10-O11 19°; O9-C10-N12-C13 172°; C10-N12-C13-C14 26°; hydrogen bond N12-H···N20 1.84 Å; hydrogen bond O21-H···N23 1.98 Å	0.000
2	C5-C6-C7-C8 14°; C7-C8-O9-C10 -177°; C8-O9-C10-O11 5°; O9-C10-N12-C13 -178°; C10-N12-C13-C14 2°; hydrogen bond N12-H···N20 1.88 Å	0.141